Distorted molecules: calculated positions (Å), displacements from the relaxed shape (Å), forces (eV/Å, ±0.009) and work on the way back, half of force times distance (eV); atoms in the order of the SMILES, hydrogens last

**CS(=O)(=O)[C@@H](C=O)/C=C\[SiH3]**

atom  x (Å)   y (Å)   z (Å)   dx (Å)  dy (Å)  dz (Å)  Fx (eV/Å)  Fy (eV/Å)  Fz (eV/Å)  work (eV)
C1    -1.100  -0.778  2.058   -0.127  -0.074  -0.002  3.105      1.549      0.766      0.255
S2    0.518   -0.120  1.387   -0.048  0.006   -0.038  1.810      -1.920     3.397      0.114
O3    0.518   1.296   1.434   -0.020  -0.009  0.045   -0.346     1.319      -0.074     0.004
O4    1.642   -0.820  2.082   0.011   -0.009  -0.018  -2.305     1.027      -1.274     0.006
C5    0.628   -0.615  -0.270  0.048   0.097   0.017   -5.393     -6.043     2.163      0.404
C6    0.737   -2.207  -0.161  -0.042  0.010   0.074   4.158      1.273      -0.230     0.089
O7    -0.099  -3.016  -0.329  0.041   -0.022  -0.019  -2.120     -0.668     -0.110     0.035
C8    -0.612  -0.358  -0.980  0.035   -0.073  0.050   -0.576     1.434      -0.846     0.084
C9    -0.780  0.870   -1.449  0.057   -0.066  0.100   -2.190     1.204      -2.247     0.214
Si10  0.314   2.380   -1.538  -0.007  -0.020  -0.002  -0.179     -0.302     -0.462     -0.004
H11   -0.945  -1.847  1.870   0.083   -0.064  -0.069  -0.967     0.277      0.229      0.057
H12   -1.828  -0.170  1.500   -0.048  0.031   -0.037  -0.147     -0.783     0.601      0.020
H13   -0.880  -0.463  3.167   0.089   -0.028  0.054   -1.014     -0.753     -2.053     0.090
H14   1.479   -0.238  -0.544  -0.009  -0.006  0.116   4.686      2.188      -2.128     0.151
H15   1.805   -2.540  -0.007  -0.008  0.018   0.084   -0.700     0.321      0.163      -0.013
H16   -1.422  -1.081  -1.111  -0.014  -0.030  0.002   0.731      -0.168     0.353      0.002
H17   -1.741  1.018   -2.050  0.048   -0.066  0.002   1.077      -0.131     0.922      -0.031
H18   -0.159  3.360   -0.595  -0.030  -0.054  -0.025  -0.170     0.482      0.375      0.015
H19   0.280   2.965   -2.915  -0.002  -0.024  -0.025  -0.139     -0.237     0.286      0.001
H20   1.672   1.984   -1.263  -0.031  0.002   -0.022  0.678      -0.070     0.169      0.012

Sum of the work: 1.506 eV. Energy above the relaxed shape: 1.502 eV

**C=C[C@@H](CCO)C[C@@H](C=C)C(F)(F)F**

atom  x (Å)   y (Å)   z (Å)   dx (Å)  dy (Å)  dz (Å)  Fx (eV/Å)  Fy (eV/Å)  Fz (eV/Å)  work (eV)
C1    -2.408  -0.259  1.605   -0.019  0.024   -0.007  0.114      -0.276     0.099      0.005
C2    -1.639  -0.960  0.789   -0.044  -0.006  0.010   2.493      0.153      -0.847     0.060
C3    -0.084  -0.699  0.613   0.036   0.026   -0.024  -2.127     -2.477     0.228      0.073
C4    0.636   -2.017  1.061   0.003   -0.041  -0.046  -0.072     3.282      3.661      0.152
C5    2.133   -1.856  1.096   -0.008  0.005   0.060   0.027      -0.177     -2.443     0.074
O6    2.510   -0.667  1.774   -0.016  0.027   0.022   2.098      -0.481     0.062      0.023
C7    0.245   -0.382  -0.826  0.010   -0.009  -0.017  -0.460     0.299      0.258      0.006
C8    -0.438  0.926   -1.254  0.020   0.019   0.035   -0.394     -0.952     -2.061     0.049
C9    0.025   2.120   -0.503  0.018   0.013   0.015   -0.123     -0.559     -0.467     0.008
C10   -0.820  2.900   0.134   -0.013  -0.016  -0.020  1.315      1.922      1.357      0.037
C11   -0.189  1.082   -2.799  0.024   -0.025  -0.030  -0.939     1.345      1.971      0.058
F12   -0.675  0.067   -3.487  -0.022  0.002   0.000   0.225      -0.559     -0.329     0.003
F13   -0.842  2.180   -3.236  -0.005  -0.012  0.001   0.217      -0.082     -0.166     0.000
F14   1.100   1.257   -3.073  0.008   0.006   -0.024  0.202      -0.280     -0.320     -0.004
H15   -1.981  0.518   2.233   0.014   0.017   -0.014  -0.304     -0.054     -0.112     0.002
H16   -3.436  -0.555  1.674   0.010   -0.055  -0.009  -0.431     0.312      0.312      0.012
H17   -2.009  -1.774  0.162   0.011   -0.040  0.010   -0.211     0.179      0.200      0.004
H18   0.158   0.078   1.292   -0.010  -0.027  0.010   0.482      0.810      0.426      0.011
H19   0.330   -2.825  0.515   0.006   0.014   0.005   -0.573     -2.066     -1.622     0.020
H20   0.321   -2.204  2.136   -0.025  -0.025  -0.004  0.107      0.127      -1.121     0.001
H21   2.560   -2.779  1.464   -0.032  -0.026  -0.015  0.412      -0.006     0.586      0.011
H22   2.435   -1.811  0.009   -0.042  -0.012  0.012   0.175      0.125      0.916      -0.001
H23   3.519   -0.641  1.769   0.036   0.008   0.002   -2.242     -0.004     0.050      0.040
H24   -0.049  -1.246  -1.455  -0.006  -0.042  0.007   0.098      0.584      0.139      0.012
H25   1.311   -0.231  -0.912  -0.002  0.001   -0.012  0.409      -0.078     -0.169     -0.001
H26   -1.544  0.835   -1.178  -0.005  0.027   0.002   0.671      0.026      0.068      0.001
H27   1.076   2.332   -0.497  -0.002  0.048   0.012   0.378      0.016      0.047      0.000
H28   -1.858  2.782   0.186   0.018   0.031   0.018   -1.322     -0.503     -0.184     0.021
H29   -0.439  3.763   0.719   -0.015  0.003   0.009   -0.226     -0.628     -0.539     0.002

Sum of the work: 0.679 eV. Energy above the relaxed shape: 0.688 eV

**S[C@@H]1CC[C@@H]([C@@H]2CO2)C1**

atom  x (Å)   y (Å)   z (Å)   dx (Å)  dy (Å)  dz (Å)  Fx (eV/Å)  Fy (eV/Å)  Fz (eV/Å)  work (eV)
S1    -2.049  -1.616  1.392   0.001   0.040   0.000   0.970      -1.252     -0.849     0.025
C2    -0.843  -0.300  1.562   -0.005  0.003   -0.005  0.641      0.247      0.033      0.001
C3    -1.268  0.999   0.913   0.028   0.009   0.014   -2.095     0.101      -0.304     0.031
C4    -1.053  0.740   -0.612  0.030   -0.010  -0.010  -1.652     0.840      0.710      0.033
C5    -0.005  -0.319  -0.723  -0.020  0.024   -0.018  1.153      -1.283     0.644      0.033
C6    1.166   0.103   -1.546  -0.003  -0.005  0.011   -0.936     -0.261     -0.189     -0.001
C7    2.530   -0.228  -1.276  -0.036  -0.024  -0.005  1.127      -0.344     0.644      0.018
O8    2.014   1.065   -0.973  -0.022  -0.032  0.020   0.355      0.844      0.049      0.017
C9    0.402   -0.659  0.733   0.006   0.015   -0.014  -0.439     -1.636     0.231      0.015
H10   -3.059  -1.042  1.941   0.015   -0.013  -0.040  -1.176     0.836      0.708      0.028
H11   -0.594  -0.184  2.606   0.018   -0.003  -0.018  0.037      0.028      0.296      0.002
H12   -0.638  1.809   1.250   0.006   0.015   0.004   0.256      0.192      0.140      -0.002
H13   -2.360  1.276   1.165   -0.039  0.016   0.017   1.685      -0.352     -0.429     0.039
H14   -2.006  0.403   -1.045  -0.003  -0.001  0.025   0.374      0.181      0.025      0.000
H15   -0.776  1.680   -1.067  0.000   0.014   0.039   0.131      0.146      -0.386     0.007
H16   -0.407  -1.236  -1.155  0.001   -0.006  0.025   -0.100     0.104      -0.154     0.002
H17   0.952   0.278   -2.574  0.039   -0.034  0.018   -0.323     0.296      -0.770     0.018
H18   3.264   -0.257  -2.064  -0.019  -0.017  0.015   0.034      0.012      -0.233     0.002
H19   2.794   -0.788  -0.395  -0.017  0.002   -0.002  -0.020     -0.253     0.118      0.000
H20   0.723   -1.732  0.881   0.018   -0.022  -0.001  -0.423     1.041      -0.284     0.015
H21   1.214   -0.053  1.089   0.000   -0.029  0.026   0.398      0.516      0.000      0.007

Sum of the work: 0.291 eV. Energy above the relaxed shape: 0.294 eV

**C=C[C@@H](N/C=C/CN)[Si](C)(C)C**

atom  x (Å)   y (Å)   z (Å)   dx (Å)  dy (Å)  dz (Å)  Fx (eV/Å)  Fy (eV/Å)  Fz (eV/Å)  work (eV)
C1    -0.124  -2.740  -0.173  -0.012  -0.018  -0.005  0.087      0.753      -0.460     0.006
C2    -0.334  -1.530  -0.735  0.021   0.004   -0.015  -0.565     -0.621     -0.008     0.007
C3    -0.348  -0.220  0.041   -0.005  0.005   0.026   -0.464     -0.501     -1.601     0.021
N4    0.239   0.863   -0.736  -0.042  0.000   -0.012  2.999      -0.663     1.119      0.070
C5    1.634   0.799   -1.060  -0.001  -0.021  -0.027  -1.398     0.458      0.467      0.010
C6    2.548   -0.013  -0.530  -0.006  -0.003  -0.008  0.281      0.250      -0.112     0.001
C7    3.995   0.098   -0.821  -0.008  -0.020  0.036   0.615      2.093      -0.975     0.041
N8    4.824   0.402   0.362   0.045   -0.019  0.011   -3.477     1.030      0.982      0.083
Si9   -2.095  0.304   0.544   -0.010  -0.018  -0.005  -0.112     0.598      0.002      0.005
C10   -1.918  1.777   1.672   -0.007  -0.009  -0.020  0.698      -0.153     0.906      0.011
C11   -2.939  -1.082  1.430   -0.012  0.012   0.009   0.248      -0.904     -0.341     0.008
C12   -3.075  0.817   -0.969  -0.024  0.015   0.010   1.590      0.724      0.057      0.013
H13   0.161   -2.792  0.872   -0.008  0.018   -0.002  -0.040     -0.156     -0.055     0.001
H14   -0.174  -3.664  -0.747  0.009   -0.028  -0.007  -0.025     0.268      0.182      0.005
H15   -0.635  -1.468  -1.801  -0.015  0.013   -0.029  0.313      -0.010     0.691      0.012
H16   0.215   -0.395  0.945   -0.003  -0.042  -0.004  0.353      0.285      0.450      0.007
H17   -0.257  1.294   -1.457  0.031   0.037   -0.003  -1.238     0.363      -0.921     0.011
H18   1.933   1.585   -1.740  -0.008  -0.005  -0.007  0.052      0.028      -0.134     0.000
H19   2.277   -0.773  0.150   0.000   0.018   -0.024  -0.386     -0.722     0.682      0.015
H20   4.125   0.846   -1.672  0.005   -0.021  -0.021  -0.157     -0.442     0.956      0.006
H21   4.400   -0.776  -1.234  0.018   0.052   0.015   0.314      -1.595     -0.451     0.042
H22   4.489   1.318   0.735   0.008   0.006   0.007   0.514      -1.093     -0.274     0.002
H23   5.751   0.519   0.125   -0.011  0.015   -0.004  2.301      0.221      -0.731     0.010
H24   -1.362  1.473   2.603   0.009   -0.036  0.005   -0.526     0.309      -0.773     0.010
H25   -2.890  2.157   1.978   -0.001  -0.013  -0.011  -0.131     0.008      0.086      0.000
H26   -1.362  2.611   1.230   -0.002  0.019   0.021   -0.063     -0.232     -0.048     0.003
H27   -2.301  -1.414  2.263   0.033   0.027   -0.006  -0.349     0.037      -0.144     0.005
H28   -3.089  -1.953  0.754   -0.015  -0.013  0.004   0.171      0.498      0.416      0.004
H29   -3.919  -0.798  1.797   -0.017  -0.013  -0.005  -0.104     0.116      0.215      0.000
H30   -4.072  1.082   -0.706  0.000   0.001   0.006   -0.818     0.212      0.097      0.000
H31   -3.065  0.012   -1.661  0.046   0.036   0.028   -0.312     -0.843     -0.719     0.032
H32   -2.591  1.667   -1.498  0.019   0.007   -0.006  -0.375     -0.316     0.434      0.006

Sum of the work: 0.447 eV. Energy above the relaxed shape: 0.450 eV